Heats of reaction (computed, isolated molecules, 298.15 K, machine-learned potential, ±0.6 kcal/mol):

reaction,ΔH (kcal/mol)
C1CC(C2CC2)=NO1 + ClCl -> ClC1CC1C1=NOCC1 + Cl,-28.3